Conformers (computed, isolated molecules, atoms numbered as in the SMILES, hydrogens last, machine-learned potential, ±0.4 kJ/mol)

**CN(c1nn[nH]n1)[C@@H]1[C@@H](CCO)CNC[C@@H]2CCCC[C@@H]21**

conformer: shape | ΔE (kJ/mol)
1: C1-N2-C3-N4 173°; C1-N2-C8-C9 56°; C8-C9-C10-C11 55°; C9-C10-C11-O12 178°; C10-C11-O12-H32 176°; C15 on C16 axial; C8 on C21 equatorial | 0.00
2: C1-N2-C3-N4 -9°; C1-N2-C8-C9 52°; C8-C9-C10-C11 47°; C9-C10-C11-O12 63°; C10-C11-O12-H32 -179°; C15 on C16 axial; C8 on C21 equatorial | 0.64
3: C1-N2-C3-N4 -12°; C1-N2-C8-C9 55°; C8-C9-C10-C11 57°; C9-C10-C11-O12 178°; C10-C11-O12-H32 64°; C15 on C16 axial; C8 on C21 equatorial | 1.89
4: C1-N2-C3-N4 170°; C1-N2-C8-C9 61°; C8-C9-C10-C11 -176°; C9-C10-C11-O12 -78°; C10-C11-O12-H32 -63°; C15 on C16 axial; C8 on C21 equatorial | 3.59
5: C1-N2-C3-N4 3°; C1-N2-C8-C9 -147°; C8-C9-C10-C11 75°; C9-C10-C11-O12 -63°; C10-C11-O12-H32 -176°; C15 on C16 axial; C8 on C21 equatorial | 11.49

**CN(c1nn[nH]n1)[C@@H]1CCC[C@@H]1NOC#Cc1ccccc1**

1: C1-N2-C3-N4 -4°; C1-N2-C8-C9 23°; C11-C12-N13-O14 155°; C12-N13-O14-C15 131° | 0.00
2: C1-N2-C3-N4 171°; C1-N2-C8-C9 34°; C11-C12-N13-O14 91°; C12-N13-O14-C15 88° | 5.19
3: C1-N2-C3-N4 6°; C1-N2-C8-C9 3°; C11-C12-N13-O14 -66°; C12-N13-O14-C15 123° | 6.05
4: C1-N2-C3-N4 26°; C1-N2-C8-C9 -27°; C11-C12-N13-O14 79°; C12-N13-O14-C15 -122° | 7.14
5: C1-N2-C3-N4 -163°; C1-N2-C8-C9 -22°; C11-C12-N13-O14 76°; C12-N13-O14-C15 -124° | 7.52

**CN(c1nn[nH]n1)[C@@H]1CCC[C@H]1NOC#Cc1ccccc1**

1: C1-N2-C3-N4 156°; C1-N2-C8-C9 48°; C11-C12-N13-O14 -78°; C12-N13-O14-C15 121°; hydrogen bond N13-H···N4 2.22 Å | 0.00
2: C1-N2-C3-N4 156°; C1-N2-C8-C9 48°; C11-C12-N13-O14 -78°; C12-N13-O14-C15 121°; hydrogen bond N13-H···N4 2.23 Å | 0.73
3: C1-N2-C3-N4 -152°; C1-N2-C8-C9 -39°; C11-C12-N13-O14 -74°; C12-N13-O14-C15 119°; hydrogen bond N13-H···N4 2.17 Å | 2.19
4: C1-N2-C3-N4 -165°; C1-N2-C8-C9 -139°; C11-C12-N13-O14 -175°; C12-N13-O14-C15 -123° | 2.77
5: C1-N2-C3-N4 -9°; C1-N2-C8-C9 71°; C11-C12-N13-O14 51°; C12-N13-O14-C15 144° | 4.79

**CN(c1nnc(C#N)[nH]1)[C@@](C)(N)[C@@](C)(CC(F)F)n1nnnc1F**

1: C1-N2-C3-N4 174°; C1-N2-C10-C11 25°; N2-C10-N12-H32 41°; N2-C10-C13-C14 162°; C10-C13-C15-C16 173°; hydrogen bond N12-H···N4 2.01 Å | 0.00
2: C1-N2-C3-N4 16°; C1-N2-C10-C11 31°; N2-C10-N12-H32 -73°; N2-C10-C13-C14 -77°; C10-C13-C15-C16 -177°; hydrogen bond N9-H···N12 2.11 Å; hydrogen bond N12-H···N20 2.21 Å | 2.61
3: C1-N2-C3-N4 174°; C1-N2-C10-C11 26°; N2-C10-N12-H32 39°; N2-C10-C13-C14 160°; C10-C13-C15-C16 -88°; hydrogen bond N12-H···N4 1.98 Å | 2.82
4: C1-N2-C3-N4 176°; C1-N2-C10-C11 41°; N2-C10-N12-H32 47°; N2-C10-C13-C14 73°; C10-C13-C15-C16 -172°; hydrogen bond N12-H···N4 1.95 Å | 5.90
5: C1-N2-C3-N4 4°; C1-N2-C10-C11 28°; N2-C10-N12-H32 -69°; N2-C10-C13-C14 170°; C10-C13-C15-C16 176°; hydrogen bond N9-H···N12 2.07 Å | 9.83

**CN(c1nnc(C(N)=O)n1CCO)[C@@H]1C[C@@H](B(O)O)[C@H]2CC[C@H]21**

1: C1-N2-C3-N4 97°; N5-C6-C7-N8 6°; C6-C7-N8-H27 -176°; C6-N10-C11-C12 118°; N10-C11-C12-O13 -49°; hydrogen bond O19-H···O13 2.04 Å | 0.00
2: C1-N2-C3-N4 -53°; N5-C6-C7-N8 2°; C6-C7-N8-H27 -179°; C6-N10-C11-C12 -70°; N10-C11-C12-O13 123°; hydrogen bond O13-H···O9 1.93 Å | 7.58
3: C1-N2-C3-N4 28°; N5-C6-C7-N8 1°; C6-C7-N8-H27 -179°; C6-N10-C11-C12 -74°; N10-C11-C12-O13 -176° | 10.10
4: C1-N2-C3-N4 89°; N5-C6-C7-N8 4°; C6-C7-N8-H27 -176°; C6-N10-C11-C12 67°; N10-C11-C12-O13 64° | 15.60
5: C1-N2-C3-N4 53°; N5-C6-C7-N8 3°; C6-C7-N8-H27 -177°; C6-N10-C11-C12 -77°; N10-C11-C12-O13 -174° | 19.09

**CN(c1nnc(C(N)=O)n1CCO)[C@@H]1C[C@H](B(O)O)[C@@H]2CC[C@@H]21**

1: C1-N2-C3-N4 93°; N5-C6-C7-N8 4°; C6-C7-N8-H27 -176°; C6-N10-C11-C12 65°; N10-C11-C12-O13 57° | 0.00
2: C1-N2-C3-N4 74°; N5-C6-C7-N8 -2°; C6-C7-N8-H27 178°; C6-N10-C11-C12 -72°; N10-C11-C12-O13 -58° | 2.20
3: C1-N2-C3-N4 -44°; N5-C6-C7-N8 -2°; C6-C7-N8-H27 178°; C6-N10-C11-C12 75°; N10-C11-C12-O13 176° | 19.27
4: C1-N2-C3-N4 -70°; N5-C6-C7-N8 12°; C6-C7-N8-H27 -8°; C6-N10-C11-C12 101°; N10-C11-C12-O13 -59° | 24.70
5: C1-N2-C3-N4 24°; N5-C6-C7-N8 6°; C6-C7-N8-H27 -173°; C6-N10-C11-C12 74°; N10-C11-C12-O13 68° | 26.35